**Bond dissociation enthalpies of O=C1CC(Oc2ccccc2)N1, calculated (gas phase, 298.15 K, ±0.5 kcal/mol)**

bond: radicals formed; bond dissociation enthalpy (kcal/mol)
C-H: O=C1CC(Oc2cc[c]cc2)N1 + [H] (hydrogen atom); 113.8
C-H: O=C1CC(Oc2c[c]ccc2)N1 + [H] (hydrogen atom); 112.7
C-H: O=C1CC(Oc2[c]cccc2)N1 + [H] (hydrogen atom); 112.0
N-H: O=C1CC(Oc2ccccc2)[N]1 + [H] (hydrogen atom); 111.5
C-H: O=C1[CH]C(Oc2ccccc2)N1 + [H] (hydrogen atom); 102.5
C-O: [O]C1CC(=O)N1 + [c]1ccccc1 (phenyl radical); 100.6
C-H: O=C1C[C](Oc2ccccc2)N1 + [H] (hydrogen atom); 98.0
C-O: O=C1C[CH]N1 + [O]c1ccccc1 (phenoxy radical); 70.1